Electron affinities of radicals (calculated, isolated molecules, 298.15 K, machine-learned potential, ±2 kJ/mol):

radical: anion, electron affinity (kJ/mol)
CC(=O)CCNC(=O)[C](N)F: CC(=O)CCNC(=O)[C-](N)F, 120
c1cc2c(cc1COC1CCCC[N]1)SCCC2: c1cc2c(cc1COC1CCCC[N-]1)SCCC2, 138
CC(=O)[CH]CNC(=O)C(N)F: CC(=O)[CH-]CNC(=O)C(N)F, 240
[CH2]C(=O)CCNC(=O)C(N)F: [CH2-]C(=O)CCNC(=O)C(N)F, 251
CC([O])(C#N)c1ccc(F)cc1: CC([O-])(C#N)c1ccc(F)cc1, 313
NC(=O)[N]c1ccc([N+](=O)[O-])cc1: NC(=O)[N-]c1ccc([N+](=O)[O-])cc1, 319
CC(=O)CC[N]C(=O)C(N)F: CC(=O)CC[N-]C(=O)C(N)F, 324
[NH]C(=O)Nc1ccc([N+](=O)[O-])cc1: [NH-]C(=O)Nc1ccc([N+](=O)[O-])cc1, 342
CC(C)(C)C1CCCC(C([O])=O)O1: CC(C)(C)C1CCCC(C(=O)[O-])O1, 351